Computed reaction enthalpies from bond strengths (gas phase, 298.15 K, bond dissociation enthalpies in kcal/mol, ±0.5 kcal/mol)

CC(=O)c1cscc1Br + hydrogen chloride (Cl) -> acetyl chloride (CC(=O)Cl) + Brc1ccsc1
Broken: C-C in CC(=O)c1cscc1Br 99.6, Cl-H in hydrogen chloride (Cl) 103.0
Formed: C-Cl in acetyl chloride (CC(=O)Cl) 84.2, C-H in Brc1ccsc1 117.0
ΔH = 202.6 - 201.2 = 1.4 kcal/mol